Calculated bond dissociation enthalpies (isolated molecules, 298.15 K, some bonds left out, from a machine-learned potential, ±0.02 eV)

C=CCOCC=O:

bond: radicals formed | bond dissociation enthalpy (eV)
C-O: [CH2]C=C + [O]CC=O | 3.068
C-O: C=CC[O] + [CH2]C=O | 3.338
C-C: [CH2]OCC=C + [CH]=O | 3.404
C-H: C=C[CH]OCC=O + [H] | 3.534
C-H: C=CCO[CH]C=O + [H] | 3.590
C-H: C=CCOC[C]=O + [H] | 3.840
C-C: [CH]=C + [CH2]OCC=O | 4.213
C-H: C=[C]COCC=O + [H] | 4.748
C-H: [CH]=CCOCC=O + [H] | 4.840

C=CCNc1cccc(O)c1:

C-N: [CH2]C=C + [NH]c1cccc(O)c1 | 2.533
C-H: C=C[CH]Nc1cccc(O)c1 + [H] | 3.342
O-H: C=CCNc1cccc([O])c1 + [H] | 3.749
N-H: C=CC[N]c1cccc(O)c1 + [H] | 3.868
C-C: [CH]=C + [CH2]Nc1cccc(O)c1 | 3.966
C-N: C=CC[NH] + Oc1c[c]ccc1 | 4.392
C-H: C=[C]CNc1cccc(O)c1 + [H] | 4.688
C-H: [CH]=CCNc1cccc(O)c1 + [H] | 4.837
C-O: C=CCNc1c[c]ccc1 + [OH] | 4.838
C-H: C=CCNc1c[c]cc(O)c1 + [H] | 4.881
C-H: C=CCNc1[c]ccc(O)c1 + [H] | 4.930
C-H: C=CCNc1[c]c(O)ccc1 + [H] | 4.930
C-H: C=CCNc1cc[c]c(O)c1 + [H] | 4.961

NC(=O)CN=CCS:

C-S: [CH2]C=NCC(N)=O + [SH] | 2.743
C-N: [CH2]C(N)=O + [N]=CCS | 3.217
C-C: N[C]=O + [CH2]N=CCS | 3.324
C-H: NC(=O)[CH]N=CCS + [H] | 3.629
C-H: NC(=O)CN=C[CH]S + [H] | 3.632
C-C: [CH]=NCC(N)=O + [CH2]S | 3.703
S-H: NC(=O)CN=CC[S] + [H] | 3.809
C-H: NC(=O)CN=[C]CS + [H] | 4.323
C-N: [NH2] + O=[C]CN=CCS | 4.409
N-H: [NH]C(=O)CN=CCS + [H] | 5.034

FCC=CCl:

C-H: F[CH]C=CCl + [H] | 3.622
C-Cl: [CH]=CCF + [Cl] | 4.113
C-F: [F] + [CH2]C=CCl | 4.116
C-C: [CH2]F + [CH]=CCl | 4.442
C-H: FCC=[C]Cl + [H] | 4.733
C-H: FC[C]=CCl + [H] | 4.800

C=CC(Br)NC=CN(C)C:

C-N: C=C[CH]Br + CN(C)C=C[NH] | 2.292
C-Br: C=C[CH]NC=CN(C)C + [Br] | 2.311
C-N: C=CC(Br)NC=C[N]C + [CH3] | 2.507
N-H: C=CC(Br)[N]C=CN(C)C + [H] | 3.373
C-H: C=C[C](Br)NC=CN(C)C + [H] | 3.676
C-H: [CH2]N(C)C=CNC(Br)C=C + [H] | 4.024
C-N: [CH]=CNC(Br)C=C + C[N]C | 4.091
C-C: [CH]=C + CN(C)C=CN[CH]Br | 4.247
C-N: C=CC([NH])Br + [CH]=CN(C)C | 4.329
C-H: C=CC(Br)NC=[C]N(C)C + [H] | 4.517
C-H: C=CC(Br)N[C]=CN(C)C + [H] | 4.614
C-H: C=[C]C(Br)NC=CN(C)C + [H] | 4.797
C-H: [CH]=CC(Br)NC=CN(C)C + [H] | 4.866

COC(=O)c1cccc([Si](C)(C)C)c1:

C-O: [CH3] + C[Si](C)(C)c1cccc(C([O])=O)c1 | 3.787
C-Si: COC(=O)c1cccc([Si](C)C)c1 + [CH3] | 3.968
C-H: [CH2]OC(=O)c1cccc([Si](C)(C)C)c1 + [H] | 4.298
C-O: C[O] + C[Si](C)(C)c1cccc([C]=O)c1 | 4.352
C-H: [CH2][Si](C)(C)c1cccc(C(=O)OC)c1 + [H] | 4.396
C-Si: COC(=O)c1c[c]ccc1 + C[Si](C)C | 4.488
C-C: CO[C]=O + C[Si](C)(C)c1c[c]ccc1 | 4.664
C-H: COC(=O)c1cc[c]c([Si](C)(C)C)c1 + [H] | 4.805
C-H: COC(=O)c1[c]c([Si](C)(C)C)ccc1 + [H] | 4.838
C-H: COC(=O)c1c[c]cc([Si](C)(C)C)c1 + [H] | 4.874
C-H: COC(=O)c1[c]ccc([Si](C)(C)C)c1 + [H] | 4.919

CN(C)CNC(=O)CCCl:

C-N: C[N]C + [CH2]NC(=O)CCCl | 3.319
C-N: [CH3] + C[N]CNC(=O)CCCl | 3.471
C-Cl: [CH2]CC(=O)NCN(C)C + [Cl] | 3.718
C-C: [CH2]C(=O)NCN(C)C + [CH2]Cl | 3.725
C-C: CN(C)CN[C]=O + [CH2]CCl | 3.790
C-N: [CH2]N(C)C + [NH]C(=O)CCCl | 3.973
C-H: [CH2]N(C)CNC(=O)CCCl + [H] | 3.986
C-H: CN(C)[CH]NC(=O)CCCl + [H] | 4.060
C-H: CN(C)CNC(=O)[CH]CCl + [H] | 4.170
C-H: CN(C)CNC(=O)C[CH]Cl + [H] | 4.251
C-N: CN(C)C[NH] + O=[C]CCCl | 4.276
N-H: CN(C)C[N]C(=O)CCCl + [H] | 4.687

COC(=O)c1nc(C)c[nH]1:

C-O: [CH3] + Cc1c[nH]c(C([O])=O)n1 | 3.885
C-H: [CH2]c1c[nH]c(C(=O)OC)n1 + [H] | 3.975
C-H: [CH2]OC(=O)c1nc(C)c[nH]1 + [H] | 4.305
C-O: C[O] + Cc1c[nH]c([C]=O)n1 | 4.390
C-C: COC(=O)c1n[c]c[nH]1 + [CH3] | 4.761
C-C: CO[C]=O + Cc1c[nH][c]n1 | 4.860
C-H: COC(=O)c1nc(C)[c][nH]1 + [H] | 5.215